Heats of reaction (calculated, gas phase, 298.15 K, machine-learned potential, ±0.7 kcal/mol)

{"reaction": "FCCCCc1cccs1 + C = CCCF + CCc1cccs1", "type": "exchange of groups with methane", "reaction_enthalpy_kcal_per_mol": 3.1, "delta_g_kcal_per_mol": 0.4}
{"reaction": "FCCCCc1cccs1 + ClCl = FC(Cl)CCCc1cccs1 + Cl", "type": "chlorination of a saturated carbon", "reaction_enthalpy_kcal_per_mol": -31.8, "delta_g_kcal_per_mol": -31.1}
{"reaction": "FCCCCc1cccs1 + C = CCCCF + Cc1cccs1", "type": "exchange of groups with methane", "reaction_enthalpy_kcal_per_mol": 3.1, "delta_g_kcal_per_mol": 0.1}
{"reaction": "FCCCCc1cccs1 + O[N+](=O)[O-] = O=[N+]([O-])c1ccsc1CCCCF + O", "type": "nitration of the aromatic ring with nitric acid", "reaction_enthalpy_kcal_per_mol": -29.3, "delta_g_kcal_per_mol": -27.7}
{"reaction": "FCCCCc1cccs1 + ClCl = FCC(Cl)CCc1cccs1 + Cl", "type": "chlorination of a saturated carbon", "reaction_enthalpy_kcal_per_mol": -31.1, "delta_g_kcal_per_mol": -30.2}
{"reaction": "FCCCCc1cccs1 + O[N+](=O)[O-] = O=[N+]([O-])c1csc(CCCCF)c1 + O", "type": "nitration of the aromatic ring with nitric acid", "reaction_enthalpy_kcal_per_mol": -29.3, "delta_g_kcal_per_mol": -27.9}
{"reaction": "FCCCCc1cccs1 + ClCl = FCCCCc1cc(Cl)cs1 + Cl", "type": "chlorination of the aromatic ring", "reaction_enthalpy_kcal_per_mol": -27.9, "delta_g_kcal_per_mol": -27.3}
{"reaction": "FCCCCc1cccs1 + ClCl = FCCCCc1ccc(Cl)s1 + Cl", "type": "chlorination of the aromatic ring", "reaction_enthalpy_kcal_per_mol": -25.2, "delta_g_kcal_per_mol": -24.6}
{"reaction": "Fc1ccc(CCCBr)cc1 + ClCl = Fc1ccc(CCCBr)cc1Cl + Cl", "type": "chlorination of the aromatic ring", "reaction_enthalpy_kcal_per_mol": -26.8, "delta_g_kcal_per_mol": -26.1}
{"reaction": "Fc1ccc(CCCBr)cc1 + C = CBr + CCCc1ccc(F)cc1", "type": "exchange of groups with methane", "reaction_enthalpy_kcal_per_mol": 5.4, "delta_g_kcal_per_mol": 3.1}
{"reaction": "Fc1ccc(CCCBr)cc1 = C=CCc1ccc(F)cc1 + Br", "type": "loss of hydrogen bromide", "reaction_enthalpy_kcal_per_mol": 18.1, "delta_g_kcal_per_mol": 6.9}
{"reaction": "Fc1ccc(CCCBr)cc1 + Cl = Fc1ccc(CCCCl)cc1 + Br", "type": "exchange of bromine for chlorine", "reaction_enthalpy_kcal_per_mol": 2.2, "delta_g_kcal_per_mol": 2.0}
{"reaction": "Fc1ccc(CCCBr)cc1 + N = NCCCc1ccc(F)cc1 + Br", "type": "exchange of bromine for amino", "reaction_enthalpy_kcal_per_mol": 6.2, "delta_g_kcal_per_mol": 6.3}
{"reaction": "Fc1ccc(CCCBr)cc1 + ClCl = Fc1ccc(C(Cl)CCBr)cc1 + Cl", "type": "chlorination of a saturated carbon", "reaction_enthalpy_kcal_per_mol": -29.4, "delta_g_kcal_per_mol": -28.8}
{"reaction": "Fc1ccc(CCCBr)cc1 + ClCl = Fc1ccc(CC(Cl)CBr)cc1 + Cl", "type": "chlorination of a saturated carbon", "reaction_enthalpy_kcal_per_mol": -29.5, "delta_g_kcal_per_mol": -29.1}
{"reaction": "Fc1ccc(CCCBr)cc1 + ClCl = Fc1ccc(CCCBr)c(Cl)c1 + Cl", "type": "chlorination of the aromatic ring", "reaction_enthalpy_kcal_per_mol": -29.5, "delta_g_kcal_per_mol": -28.7}